## Molecules in contact, calculated (gas phase, best geometry found, against the relaxed molecules far apart, from a machine-learned potential, ±0.1 kcal/mol)

{"pair": "methane (C) with cyclopentadiene (C1=CCC=C1)", "energy_gained_on_contact_kcal_per_mol": 1.4}
{"pair": "NCS with N-methylacetamide (CNC(C)=O)", "energy_gained_on_contact_kcal_per_mol": 5.8}
{"pair": "hydrogen fluoride (F) with c1cnc[nH]1", "energy_gained_on_contact_kcal_per_mol": 13.5}
{"pair": "C/C=C/SC with furan (c1ccoc1)", "energy_gained_on_contact_kcal_per_mol": 3.7}
{"pair": "CN(C)CC=N with methyl formate (COC=O)", "energy_gained_on_contact_kcal_per_mol": 3.8}
{"pair": "FC[C@@H]1CS1 with methanethiol (CS)", "energy_gained_on_contact_kcal_per_mol": 3.9}
{"pair": "C#CC[C@@H](C)N with bromomethane (CBr)", "energy_gained_on_contact_kcal_per_mol": 4.3}
{"pair": "tetramethylammonium (C[N+](C)(C)C) with methylphosphine (CP)", "energy_gained_on_contact_kcal_per_mol": 8.2}
{"pair": "Fc1ccco1 with formamide (NC=O)", "energy_gained_on_contact_kcal_per_mol": 5.8}
{"pair": "hydrogen peroxide (OO) with naphthalene (c1ccc2ccccc2c1)", "energy_gained_on_contact_kcal_per_mol": 5.1}
{"pair": "ethylene oxide (C1CO1) with phenol (Oc1ccccc1)", "energy_gained_on_contact_kcal_per_mol": 8.4}
{"pair": "chloride ([Cl-]) with urea (NC(N)=O)", "energy_gained_on_contact_kcal_per_mol": 27.4}